Bond strengths (calculated, isolated molecules, 298.15 K, some bonds left out, from a machine-learned potential, ±1.9 kJ/mol)

N#CC1C=COC=C1

bond: radicals formed | bond dissociation enthalpy (kJ/mol)
C-C: [C]#N + [CH]1C=COC=C1 | 385.5
C-H: N#C[C]1C=COC=C1 + hydrogen atom, [H] | 282.1
C-H: N#CC1[C]=COC=C1 + hydrogen atom, [H] | 481.3
C-H: N#CC1C=[C]OC=C1 + hydrogen atom, [H] | 478.4

OCN=CCCl

C-O: hydroxyl radical, [OH] + [CH2]N=CCCl | 357.4
C-N: [CH2]O + [N]=CCCl | 322.0
C-C: [CH]=NCO + [CH2]Cl | 371.7
C-Cl: [CH2]C=NCO + chlorine atom, [Cl] | 304.6
O-H: [O]CN=CCCl + hydrogen atom, [H] | 440.1
C-H: O[CH]N=CCCl + hydrogen atom, [H] | 324.9
C-H: OCN=[C]CCl + hydrogen atom, [H] | 417.5
C-H: OCN=C[CH]Cl + hydrogen atom, [H] | 364.8

CCC(=O)C=CO

C-C: methyl radical, [CH3] + [CH2]C(=O)C=CO | 352.3
C-C: ethyl radical, [CH2]C + O=[C]C=CO | 368.5
C-C: CC[C]=O + [CH]=CO | 449.5
C-O: [CH]=CC(=O)CC + hydroxyl radical, [OH] | 499.1
C-H: [CH2]CC(=O)C=CO + hydrogen atom, [H] | 425.3
C-H: C[CH]C(=O)C=CO + hydrogen atom, [H] | 379.6
C-H: CCC(=O)[C]=CO + hydrogen atom, [H] | 485.7
O-H: CCC(=O)C=C[O] + hydrogen atom, [H] | 394.5

C#CCCCC(=O)O

C-C: [C]#C + [CH2]CCC(=O)O | 526.8
C-C: C#C[CH2] + [CH2]CC(=O)O | 332.2
C-C: C#CC[CH2] + [CH2]C(=O)O | 366.9
C-C: C#CCC[CH2] + O=[C]O | 392.7
C-O: C#CCCC[C]=O + hydroxyl radical, [OH] | 459.2
C-H: [C]#CCCCC(=O)O + hydrogen atom, [H] | 556.8
C-H: C#C[CH]CCC(=O)O + hydrogen atom, [H] | 375.4
C-H: C#CC[CH]CC(=O)O + hydrogen atom, [H] | 422.3
C-H: C#CCC[CH]C(=O)O + hydrogen atom, [H] | 397.5
O-H: C#CCCCC([O])=O + hydrogen atom, [H] | 460.4

COCC(=O)CSC

C-O: methyl radical, [CH3] + CSCC(=O)C[O] | 348.0
C-O: methoxy radical, C[O] + [CH2]C(=O)CSC | 327.0
C-C: [CH2]OC + CSC[C]=O | 334.4
C-C: COC[C]=O + [CH2]SC | 320.9
C-S: [CH2]C(=O)COC + C[S] | 280.0
C-S: COCC(=O)C[S] + methyl radical, [CH3] | 313.7
C-H: [CH2]OCC(=O)CSC + hydrogen atom, [H] | 405.3
C-H: CO[CH]C(=O)CSC + hydrogen atom, [H] | 352.0
C-H: COCC(=O)[CH]SC + hydrogen atom, [H] | 349.6
C-H: [CH2]SCC(=O)COC + hydrogen atom, [H] | 394.8

N#CC(Br)CCC=O

C-C: [C]#N + O=CCC[CH]Br | 478.8
C-Br: N#C[CH]CCC=O + bromine atom, [Br] | 247.0
C-C: N#C[CH]Br + [CH2]CC=O | 347.0
C-C: [CH2]C(Br)C#N + [CH2]C=O | 347.4
C-C: [CH2]CC(Br)C#N + formyl radical, [CH]=O | 353.9
C-H: N#C[C](Br)CCC=O + hydrogen atom, [H] | 379.4
C-H: N#CC(Br)[CH]CC=O + hydrogen atom, [H] | 410.5
C-H: N#CC(Br)C[CH]C=O + hydrogen atom, [H] | 387.2
C-H: N#CC(Br)CC[C]=O + hydrogen atom, [H] | 378.8

CC(C)(C)CC#N

C-C: methyl radical, [CH3] + C[C](C)CC#N | 372.2
C-C: tert-butyl radical, C[C](C)C + [CH2]C#N | 343.4
C-C: [CH2]C(C)(C)C + [C]#N | 514.5
C-H: [CH2]C(C)(C)CC#N + hydrogen atom, [H] | 430.1
C-H: CC(C)(C)[CH]C#N + hydrogen atom, [H] | 393.8

C[Si](C)(C)C=N

C-Si: methyl radical, [CH3] + C[Si](C)C=N | 378.0
C-Si: C[Si](C)C + [CH]=N | 350.3
C-H: [CH2][Si](C)(C)C=N + hydrogen atom, [H] | 424.0
C-H: C[Si](C)(C)[C]=N + hydrogen atom, [H] | 362.8
N-H: C[Si](C)(C)C=[N] + hydrogen atom, [H] | 339.7